## Enthalpies of isomers, calculated (isolated molecules, 298.15 K, machine-learned potential, ±1 kJ/mol)

### C16H30N4SSi

isomer: enthalpy above the lowest of these (kJ/mol)
CCn1nncc1N(C)[C@]12CCCC[C@@]1([Si](C)(C)C)SCC2: 0
CCn1nncc1N(C)[C@]12CCCC[C@]1([Si](C)(C)C)SCC2: 31

### C12H13NO

C=C(/C=C/c1ccc(N)cc1)C(C)=O: 0
C=C(/C=C\c1ccc(N)cc1)C(C)=O: 11

### C6H12N2O2

C[C@H]1[C@@H](/C=N/O)CN[C@@H]1O: 3
C[C@H]1[C@H](/C=N\O)CN[C@H]1O: 4
C[C@H]1[C@H](/C=N/O)CN[C@H]1O: 0
C[C@H]1[C@@H](/C=N/O)CN[C@H]1O: 6

### C12H20

C=C[C@@]12CCCC[C@@H]1CCCC2: 2
C=C[C@@]12CCCC[C@H]1CCCC2: 0